Acidities (calculated, gas phase, 298.15 K, from a machine-learned potential, ±0.5 kcal/mol)

**NCC(CO)OP(=O)(O)O**

ion formed,atom,deprotonation enthalpy (kcal/mol)
NCC(CO)OP(=O)([O-])O,O,326.3

**CC(C)(C)C(C)(C)C[N+](=O)[O-]**

ion formed,atom,deprotonation enthalpy (kcal/mol)
CC(C)(C)C(C)(C)[CH-][N+](=O)[O-],C,355.2

**COC(=O)CN=CSC**

ion formed,atom,deprotonation enthalpy (kcal/mol)
COC(=O)[CH-]N=CSC,C,354.1

**CC(=O)OC(N)C(=O)OCC(N)=O**

ion formed,atom,deprotonation enthalpy (kcal/mol)
[CH2-]C(=O)OC(N)C(=O)OCC(N)=O,C,348.2
CC(=O)OC(N)C(=O)OCC([NH-])=O,N,348.4
CC(=O)O[C-](N)C(=O)OCC(N)=O,C,356.5
CC(=O)OC(N)C(=O)O[CH-]C(N)=O,C,367.8

**CC(=O)CC(=CC(=O)O)C1CC1**

ion formed,atom,deprotonation enthalpy (kcal/mol)
CC(=O)[CH-]C(=CC(=O)O)C1CC1,C,337.6
CC(=O)CC(=CC(=O)[O-])C1CC1,O,337.9

**CC(C)c1c(O)cccc1Br**

ion formed,atom,deprotonation enthalpy (kcal/mol)
CC(C)c1c([O-])cccc1Br,O,338.5

**Cc1cc(S)[nH]n1**

ion formed,atom,deprotonation enthalpy (kcal/mol)
Cc1cc(S)[n-]n1,N,348.4

**N#Cc1ccc(C(O)C=CCCO)cc1**

ion formed,atom,deprotonation enthalpy (kcal/mol)
N#Cc1ccc(C([O-])C=CCCO)cc1,O,350.8

**CN(C)c1cc2ccc(N)cc2o1**

ion formed,atom,deprotonation enthalpy (kcal/mol)
CN(C)c1cc2ccc([NH-])cc2o1,N,367.0

**CC(=O)c1cccc(CCc2ccccc2)c1**

ion formed,atom,deprotonation enthalpy (kcal/mol)
[CH2-]C(=O)c1cccc(CCc2ccccc2)c1,C,362.5